Deprotonation enthalpies, computed (gas phase, 298.15 K, from a machine-learned potential, ±0.5 kcal/mol)

NC(=O)c1cc(F)ccn1

ion formed: atom; deprotonation enthalpy (kcal/mol)
[NH-]C(=O)c1cc(F)ccn1: N; 358.4

CC(=O)Oc1cocc1C(F)(F)F

[CH2-]C(=O)Oc1cocc1C(F)(F)F: C; 356.9

CS(=O)(=O)C(N)CC1CO1

[CH2-]S(=O)(=O)C(N)CC1CO1: C; 359.8
CS(=O)(=O)[C-](N)CC1CO1: C; 366.7

CC(=O)CNCCO

CC(=O)[CH-]NCCO: C; 350.6
[CH2-]C(=O)CNCCO: C; 353.0
CC(=O)CNCC[O-]: O; 367.9
CC(=O)C[N-]CCO: N; 372.0

CN(CS)C(=O)CS

CN(C[S-])C(=O)CS: S; 335.4
CN(CS)C(=O)C[S-]: S; 336.6
CN(CS)C(=O)[CH-]S: C; 358.1

CS(=O)(=O)C(Nc1ccco1)C(=O)O

CS(=O)(=O)C(Nc1ccco1)C(=O)[O-]: O; 318.7
CS(=O)(=O)C([N-]c1ccco1)C(=O)O: N; 328.6
CS(=O)(=O)[C-](Nc1ccco1)C(=O)O: C; 333.2
[CH2-]S(=O)(=O)C(Nc1ccco1)C(=O)O: C; 347.2

NCC1COC(=O)C1CF

NCC1COC(=O)[C-]1CF: C; 355.2
[NH-]CC1COC(=O)C1CF: N; 380.5

N#Cc1cccnc1C(N)=O

N#Cc1cccnc1C([NH-])=O: N; 353.3